## Conformers of Cc1ccc(C/C(=N/O)B(O)O)cc1, computed (isolated molecules, atoms numbered as in the SMILES, hydrogens last, ±0.004 eV)

conformer  shape                                                                                                                             ΔE (eV)
1          C4-C5-C6-C7 69°; C5-C6-C7-N8 -105°; C7-N8-O9-H22 -179°; C6-C7-B10-O11 -168°; C7-B10-O11-H23 -3°; hydrogen bond O11-H···O9 1.90 Å  0.000
2          C4-C5-C6-C7 115°; C5-C6-C7-N8 106°; C7-N8-O9-H22 3°; C6-C7-B10-O11 -12°; C7-B10-O11-H23 179°; hydrogen bond O9-H···O12 1.84 Å     0.403
3          C4-C5-C6-C7 -117°; C5-C6-C7-N8 -107°; C7-N8-O9-H22 -3°; C6-C7-B10-O11 11°; C7-B10-O11-H23 -179°; hydrogen bond O9-H···O12 1.84 Å  0.403
4          C4-C5-C6-C7 61°; C5-C6-C7-N8 -107°; C7-N8-O9-H22 -3°; C6-C7-B10-O11 -169°; C7-B10-O11-H23 -178°; hydrogen bond O9-H···O11 1.84 Å  0.404